Computed oxidation of the sulfur atom with hydrogen peroxide with OO by substituent (isolated molecules, 298.15 K, ±0.7 kcal/mol):

| substituent | molecule | product | reaction enthalpy (kcal/mol) |
| --- | --- | --- | --- |
| acetamido | CC(=O)NCSCc1ccc(Cl)cc1 | CC(=O)NCS(=O)Cc1ccc(Cl)cc1 + O | -53.1 |
| H | CSCc1ccc(Cl)cc1 | CS(=O)Cc1ccc(Cl)cc1 + O | -52.8 |
| isopropyl | CC(C)CSCc1ccc(Cl)cc1 | CC(C)CS(=O)Cc1ccc(Cl)cc1 + O | -52.1 |
| cyclopropyl | Clc1ccc(CSCC2CC2)cc1 | O=S(Cc1ccc(Cl)cc1)CC1CC1 + O | -52.1 |
| dimethylphosphino | CP(C)CSCc1ccc(Cl)cc1 | CP(C)CS(=O)Cc1ccc(Cl)cc1 + O | -51.4 |
| phenoxy | Clc1ccc(CSCOc2ccccc2)cc1 | O=S(COc1ccccc1)Cc1ccc(Cl)cc1 + O | -49.4 |